# Isomers, calculated (isolated molecules, 298.15 K)

## C12H13BrO (±3 kJ/mol)

| isomer | ΔH relative to the lowest isomer listed (kJ/mol) |
| --- | --- |
| C#CCC[C@@H](Br)c1ccc(OC)cc1 | 4.4 |
| CC#C[C@@H](Br)Cc1ccc(OC)cc1 | 0.0 |

## C10H13NO2 (±1 kJ/mol)

| isomer | ΔH relative to the lowest isomer listed (kJ/mol) |
| --- | --- |
| CC#C[C@@H]1CC[C@H](NC(C)=O)C1=O | 2.3 |
| CC#C[C@@H]1CC[C@@H](NC(C)=O)C1=O | 0.0 |

## C12H11ClN4 (±1.1 kJ/mol)

| isomer | ΔH relative to the lowest isomer listed (kJ/mol) |
| --- | --- |
| Clc1nncn1/C=C\c1cnc2c(c1)CCC2 | 3.9 |
| Clc1nncn1/C=C/c1cnc2c(c1)CCC2 | 0.0 |

## C6H9ClF2O (±0.8 kJ/mol)

| isomer | ΔH relative to the lowest isomer listed (kJ/mol) |
| --- | --- |
| FC(F)CC[C@@H](Cl)[C@H]1CO1 | 3.4 |
| FC(F)CC[C@@H](Cl)[C@@H]1CO1 | 0.0 |

## C16H21N3S (±4 kJ/mol)

| isomer | ΔH relative to the lowest isomer listed (kJ/mol) |
| --- | --- |
| C(=C\c1ccc(CC[C@@H]2CCCCS2)[nH]1)/c1cnc[nH]1 | 0.0 |
| C=Cc1cnsc1C#CN1CC[C@@H]2C[C@@H](N(C)C)[C@@H]2C1 | 356.7 |
| CC(C)c1ccc2c(n1)CC[C@@H]2CCCc1csnn1 | 35.8 |

## C6H10ClNO3 (±0.9 kJ/mol)

| isomer | ΔH relative to the lowest isomer listed (kJ/mol) |
| --- | --- |
| COC/C=N/OC(=O)CCCl | 0.0 |
| COC/C=N\OC(=O)CCCl | 0.5 |

## C11H14N2O2 (±3 kJ/mol)

| isomer | ΔH relative to the lowest isomer listed (kJ/mol) |
| --- | --- |
| CN(C)c1cccc(C(=O)NCC=O)c1 | 73.8 |
| CC(=O)c1cccc(C(=O)NCCN)c1 | 0.0 |

## C6H9NO4S (±2 kJ/mol)

| isomer | ΔH relative to the lowest isomer listed (kJ/mol) |
| --- | --- |
| CC(=O)O/C=N/C(=O)C[S@@](C)=O | 158.7 |
| CC(=O)NCC(=C=O)S(C)(=O)=O | 152.1 |
| C#CCN[C@@H](C(=O)O)S(C)(=O)=O | 272.5 |
| C#CCNC(=O)OCS(C)(=O)=O | 262.0 |
| C[S@@](=O)[C@H]1C(=O)OC[C@@H]1C(N)=O | 62.2 |
| COC(=O)CSC(=O)CC(N)=O | 0.0 |
| CC(=O)O[C@@H](CC#N)S(C)(=O)=O | 118.3 |
| C#CCOC(=O)[C@@H](N)S(C)(=O)=O | 290.3 |